## Computed geometry of CP(C)C=C=CC(N)=O, C6H10NOP (gas phase, Å, at the energy minimum)

19
CP(C)C=C=CC(N)=O
C 2.130 -2.121 -0.793
P 1.315 -1.214 0.582
C -0.406 -1.800 0.377
C 1.195 0.434 -0.198
C 0.066 1.000 -0.533
C -1.102 1.546 -0.774
C -1.882 2.303 0.246
N -1.356 2.333 1.500
O -2.940 2.831 -0.040
H 3.135 -1.729 -0.944
H 1.568 -2.034 -1.723
H 2.216 -3.171 -0.519
H -0.755 -1.700 -0.651
H -1.069 -1.237 1.032
H -0.446 -2.848 0.672
H 2.124 0.980 -0.328
H -1.568 1.485 -1.748
H -1.802 2.930 2.172
H -0.421 2.014 1.670

Rotational constants (GHz): 3.386, 0.595, 0.588